Reaction energies (calculated, gas phase, 298.15 K, ±3 kJ/mol)

reaction: type; heat of reaction (kJ/mol)
CCCOP(C)(=O)OC + ClCl = CCC(Cl)OP(C)(=O)OC + Cl: chlorination of a saturated carbon; -137.8
CCCOP(C)(=O)OC + O = CCCO + COP(C)(=O)O: hydrolysis of the phosphate; 12.3
COCOP(C)(=O)OC + O = COCO + COP(C)(=O)O: hydrolysis of the phosphate; 6.6
COCOP(C)(=O)OC + O = CO + COCOP(C)(=O)O: hydrolysis of the phosphate; 12.6
COP(=O)(CBr)OC + O = CO + COP(=O)(O)CBr: hydrolysis of the phosphate; 12.0
COP(=O)(CBr)OC + ClCl = COP(=O)(OC)C(Cl)Br + Cl: chlorination of a saturated carbon; -93.1
COP(=O)(CC=O)OC + O = COP(=O)(CC(O)O)OC: hydration of the carbonyl group; -44.8
COP(=O)(CC=O)OC + CN = CN=CCP(=O)(OC)OC + O: imine formation with methylamine; -18.5
COP(=O)(CCF)OC + C = CCF + COP(C)(=O)OC: exchange of groups with methane; 0.7
COP(=O)(CCF)OC + ClCl = COP(=O)(CCF)OCCl + Cl: chlorination of a saturated carbon; -124.5
COP(=O)(CCO)OC + C = CCO + COP(C)(=O)OC: exchange of groups with methane; 17.8
COP(=O)(CCO)OC = COP(=O)(CC=O)OC + [H][H]: loss of hydrogen from the alcohol; 86.5